Reaction energies, computed (gas phase, 298.15 K, ±0.03 eV)

reaction: type, reaction enthalpy (eV), ΔG (eV), log10 K
O=Cc1c[nH]c(CO)n1 + CO -> COC(O)c1c[nH]c(CO)n1: addition of methanol to the carbonyl group, -0.351, 0.210, -3.6
O=Cc1c[nH]c(CO)n1 -> O=Cc1c[nH]c(C=O)n1 + [H][H]: loss of hydrogen from the alcohol, 0.665, 0.318, -5.4
O=Cc1c[nH]c(F)n1 + O[N+](=O)[O-] -> O=Cc1nc(F)[nH]c1[N+](=O)[O-] + O: nitration of the aromatic ring with nitric acid, -0.911, -0.856, 14.5
O=Cc1c[nH]c(F)n1 + C -> C=O + Cc1c[nH]c(F)n1: exchange of groups with methane, 0.493, 0.425, -7.2
O=Cc1c[nH]c(O)n1 + NO -> ON=Cc1c[nH]c(O)n1 + O: oxime formation, -0.589, -0.516, 8.7
O=Cc1c[nH]c(O)n1 + OO -> O=C(O)c1c[nH]c(O)n1 + O: oxidation of the C(=O)-H group with hydrogen peroxide, -3.767, -3.700, 62.5
O=Cc1c[nH]c(S)n1 + C -> C=O + Cc1c[nH]c(S)n1: exchange of groups with methane, 0.515, 0.442, -7.5
O=Cc1c[nH]c(S)n1 + CO -> COC(O)c1c[nH]c(S)n1: addition of methanol to the carbonyl group, -0.358, 0.177, -3.0
O=Cc1nc(-c2ccccc2)c[nH]1 + C -> C=O + Cc1nc(-c2ccccc2)c[nH]1: exchange of groups with methane, 0.537, 0.445, -7.5
O=Cc1nc(-c2ccccc2)c[nH]1 + CN -> CN=Cc1nc(-c2ccccc2)c[nH]1 + O: imine formation with methylamine, -0.289, -0.234, 4.0
O=Cc1nc(Br)c[nH]1 + O -> OC(O)c1nc(Br)c[nH]1: hydration of the carbonyl group, -0.157, 0.313, -5.3
O=Cc1nc(Br)c[nH]1 + ClCl -> O=Cc1nc(Br)c(Cl)[nH]1 + Cl: chlorination of the aromatic ring, -1.084, -1.067, 18.0